Relaxed molecules: computed positions (Å); atoms in no particular order

{"atoms": ["H", "H", "C", "C", "H", "H", "H", "H", "C", "C", "C", "C", "H", "O", "H", "H", "H", "H", "C", "C", "C", "H"],
 "positions": [[0.35, -0.13, -0.65], [0.41, 0.59, 2.34], [-0.06, 0.51, 1.36], [0.89, 0.15, 0.26], [-3.83, -0.5, -0.86], [-2.69, -1.46, 0.1], [3.05, -2.08, -2.11], [-1.55, 0.53, -0.91], [1.79, 1.27, -0.06], [-2.18, 0.64, -0.03], [-3.2, -0.49, 0.03], [2.5, 2.21, -0.3], [3.13, 3.04, -0.52], [1.62, -0.99, 0.72], [-3.84, -0.39, 0.9], [-2.71, 1.59, -0.15], [2.05, -0.53, -1.99], [-1.92, 0.96, 2.13], [2.47, -1.4, -1.51], [2.32, -1.68, -0.22], [-1.37, 0.72, 1.22], [2.78, -2.55, 0.24]]}

Bonds of each atom but hydrogen, with their lengths:
C3: H2 1.09, C4 1.50, C21 1.33
C4: H1 1.09, C3 1.50, C9 1.47, O14 1.43
C9: C4 1.47, C12 1.20
C10: H8 1.09, C11 1.52, H16 1.09, C21 1.49
C11: H5 1.09, H6 1.10, C10 1.52, H15 1.08
C12: C9 1.20, H13 1.06
O14: C4 1.43, C20 1.36
C19: H7 1.08, H17 1.08, C20 1.33
C20: O14 1.36, C19 1.33, H22 1.09
C21: C3 1.33, C10 1.49, H18 1.09

Double bonds: C3=C21, C19=C20
Triple bond: C9#C12

C4 [C@H]: H1, C3, O14 anticlockwise seen from C9
C3=C21 Z: C4 and C10 on the same side

SMILES: C#C[C@H](/C=C\CC)OC=C

Atoms in the order of the SMILES: C12, C9, C4, C3, C21, C10, C11, O14, C20, C19


{"atoms": ["C", "H", "C", "H", "H", "H", "C", "H", "C", "C", "H", "C", "Br", "C", "C", "C", "H", "C", "C", "H", "H", "C", "H", "H", "H", "F"],
 "positions": [[2.46, -0.54, -0.07], [1.7, -1.12, 3.67], [-1.91, 1.31, -1.09], [-4.08, 3.55, -0.33], [0.05, 0.95, -0.45], [-1.58, -1.34, -1.61], [-0.68, 0.54, -1.13], [0.09, -2.8, -0.55], [1.05, -1.46, 1.64], [-4.19, 2.69, -0.99], [0.86, -1.77, -1.74], [0.37, -1.77, -0.77], [0.17, 0.77, -2.9], [-2.94, 1.93, -1.04], [-0.91, -0.94, -0.85], [3.32, -0.03, 0.91], [0.17, -2.03, 1.93], [1.89, -0.97, 2.63], [1.32, -1.26, 0.28], [4.21, 0.53, 0.65], [-5.0, 2.07, -0.61], [3.01, -0.25, 2.24], [-4.46, 3.05, -1.98], [-1.44, -0.99, 0.11], [2.68, -0.36, -1.11], [3.83, 0.23, 3.18]]}

Bonds of each atom but hydrogen, with their lengths:
C1: C16 1.40, C19 1.39, H25 1.08
C3: C7 1.45, C14 1.20
C7: C3 1.45, H5 1.08, Br13 1.98, C15 1.52
C9: H17 1.09, C18 1.39, C19 1.40
C10: H4 1.09, C14 1.46, H21 1.09, H23 1.09
C12: H8 1.09, H11 1.09, C15 1.53, C19 1.51
Br13: C7 1.98
C14: C3 1.20, C10 1.46
C15: H6 1.09, C7 1.52, C12 1.53, H24 1.10
C16: C1 1.40, H20 1.08, C22 1.38
C18: H2 1.07, C9 1.39, C22 1.39
C19: C1 1.39, C9 1.40, C12 1.51
C22: C16 1.38, C18 1.39, F26 1.34
F26: C22 1.34

Triple bond: C3#C14
Aromatic bonds: C1:C16, C1:C19, C9:C18, C9:C19, C16:C22, C18:C22

C7 [C@H]: H5, Br13, C15 anticlockwise seen from C3

SMILES: CC#C[C@H](Br)CCc1ccc(F)cc1

Atoms in the order of the SMILES: C10, C14, C3, C7, Br13, C15, C12, C19, C1, C16, C22, F26, C18, C9


{"atoms": ["C", "N", "H", "H", "H", "H", "H", "H", "H", "H", "H", "C", "C", "F", "C", "C", "C", "H", "C", "C", "C", "C"],
 "positions": [[0.04, 0.14, -2.7], [0.3, 0.47, -4.03], [0.59, -0.3, -4.6], [0.3, 0.65, 4.89], [-0.96, -0.85, 3.42], [-0.19, 1.58, 0.35], [-0.4, -1.92, -3.11], [0.34, 2.14, -1.97], [-1.74, -1.61, 1.4], [-0.96, -2.47, -0.78], [0.9, 1.27, -4.16], [-0.22, 0.8, -0.39], [-0.47, -0.47, 2.53], [1.49, 0.68, 1.83], [-0.34, -1.15, -2.35], [0.94, 0.88, 4.06], [-0.66, -1.46, -1.04], [1.82, 1.49, 4.22], [0.08, 1.12, -1.71], [0.66, 0.4, 2.85], [-0.58, -0.5, -0.02], [-0.94, -0.88, 1.34]]}

Bonds of each atom but hydrogen, with their lengths:
C1: N2 1.39, C15 1.39, C19 1.39
N2: C1 1.39, H3 1.00, H11 1.01
C12: H6 1.08, C19 1.39, C21 1.40
C13: H5 1.08, C20 1.46, C22 1.34
F14: C20 1.34
C15: C1 1.39, H7 1.08, C17 1.38
C16: H4 1.07, H18 1.08, C20 1.33
C17: H10 1.09, C15 1.38, C21 1.40
C19: C1 1.39, H8 1.08, C12 1.39
C20: C13 1.46, F14 1.34, C16 1.33
C21: C12 1.40, C17 1.40, C22 1.46
C22: H9 1.08, C13 1.34, C21 1.46

Double bonds: C13=C22, C16=C20
Aromatic bonds: C1:C15, C1:C19, C12:C19, C12:C21, C15:C17, C17:C21

C13=C22 Z: C20 and C21 on the same side

SMILES: C=C(F)/C=C\c1ccc(N)cc1

Atoms in the order of the SMILES: C16, C20, F14, C13, C22, C21, C12, C19, C1, N2, C15, C17


{"atoms": ["C", "C", "H", "C", "H", "H", "C", "H", "C", "H", "O", "H", "O", "H", "C", "H", "H", "H", "O"],
 "positions": [[0.43, -1.18, -1.25], [-1.61, 0.77, 1.76], [0.85, 1.66, 1.61], [1.47, -2.26, -1.01], [-1.61, 2.56, 0.64], [0.55, -0.72, -2.23], [-0.49, 1.09, -0.46], [-1.67, 1.09, 2.81], [0.44, -0.09, -0.22], [-1.37, 0.76, -1.01], [-2.08, -0.27, 1.38], [1.31, -2.73, -0.04], [1.16, -0.13, 0.76], [-0.59, -1.59, -1.24], [-0.89, 1.75, 0.85], [2.47, -1.84, -1.02], [1.4, -3.03, -1.77], [0.04, 1.81, -1.08], [0.18, 2.35, 1.53]]}

Bonds of each atom but hydrogen, with their lengths:
C1: C4 1.52, H6 1.09, C9 1.50, H14 1.10
C2: H8 1.10, O11 1.20, C15 1.52
C4: C1 1.52, H12 1.09, H16 1.08, H17 1.08
C7: C9 1.52, H10 1.09, C15 1.52, H18 1.09
C9: C1 1.50, C7 1.52, O13 1.22
O11: C2 1.20
O13: C9 1.22
C15: C2 1.52, H5 1.10, C7 1.52, O19 1.40
O19: H3 0.97, C15 1.40

Double bonds: C2=O11, C9=O13

C15 [C@H]: H5, O19, C2 anticlockwise seen from C7

SMILES: CCC(=O)C[C@H](O)C=O

Atoms in the order of the SMILES: C4, C1, C9, O13, C7, C15, O19, C2, O11


{"atoms": ["H", "C", "H", "O", "H", "H", "H", "C", "H", "H", "H", "C", "C", "H", "C", "C", "C", "C", "H", "O", "H", "C", "N", "H", "C", "C", "C", "C", "H"],
 "positions": [[-3.44, 2.43, 2.92], [-0.39, -0.76, 1.28], [-1.46, -1.46, -0.47], [0.58, -1.74, -0.75], [-0.88, 0.55, -1.02], [-0.96, 1.29, 3.34], [-0.67, -2.73, 0.47], [-0.56, -1.71, 0.1], [-4.39, 1.14, 0.71], [2.03, 2.44, -3.52], [3.47, 0.42, -3.37], [-1.5, 0.15, 1.58], [-3.47, 1.04, 1.25], [-0.14, 2.48, -2.34], [1.71, 1.59, -2.94], [0.89, -0.61, -1.44], [1.74, -1.6, 1.85], [0.49, 1.61, -2.28], [2.72, -1.53, -2.03], [-2.6, 0.12, 0.77], [2.22, -1.76, 2.81], [-1.68, 1.07, 2.57], [0.62, -0.71, 2.05], [2.46, -1.13, 1.18], [0.07, 0.51, -1.52], [2.52, 0.45, -2.86], [-2.96, 1.66, 2.35], [2.11, -0.64, -2.11], [1.47, -2.57, 1.41]]}

Bonds of each atom but hydrogen, with their lengths:
C2: C8 1.52, C12 1.47, N23 1.27
O4: C8 1.42, C16 1.36
C8: C2 1.52, H3 1.09, O4 1.42, H7 1.09
C12: C2 1.47, O20 1.37, C22 1.36
C13: H9 1.07, O20 1.35, C27 1.36
C15: H10 1.08, C18 1.39, C26 1.40
C16: O4 1.36, C25 1.39, C28 1.39
C17: H21 1.09, N23 1.44, H24 1.09, H29 1.10
C18: H14 1.08, C15 1.39, C25 1.40
O20: C12 1.37, C13 1.35
C22: H6 1.08, C12 1.36, C27 1.43
N23: C2 1.27, C17 1.44
C25: H5 1.07, C16 1.39, C18 1.40
C26: H11 1.08, C15 1.40, C28 1.39
C27: H1 1.07, C13 1.36, C22 1.43
C28: C16 1.39, H19 1.08, C26 1.39

Double bond: C2=N23
Aromatic bonds: C12:O20, C12:C22, C13:O20, C13:C27, C15:C18, C15:C26, C16:C25, C16:C28, C18:C25, C22:C27, C26:C28

N23=C2 E: C17 and C12 on opposite sides

SMILES: C/N=C(\COc1ccccc1)c1ccco1

Atoms in the order of the SMILES: C17, N23, C2, C8, O4, C16, C25, C18, C15, C26, C28, C12, C22, C27, C13, O20


{"atoms": ["C", "H", "O", "C", "H", "C", "Cl", "C", "H", "H", "H", "H", "C", "C", "H", "H", "C", "H", "H", "C", "H", "C", "C", "O", "C", "H", "H", "C"],
 "positions": [[-2.69, -0.39, 0.06], [-0.24, -2.6, 2.19], [-1.8, -1.17, 0.88], [-0.67, 1.74, -1.45], [2.55, -2.69, -0.77], [1.35, 1.62, 0.45], [3.83, -1.13, 0.42], [-1.0, 1.45, -0.13], [-2.58, 1.35, 1.3], [2.14, 1.56, 1.19], [2.69, 2.06, -1.17], [-3.12, 1.65, -0.35], [0.65, 1.97, -1.83], [0.03, 1.4, 0.82], [1.74, -1.11, -0.67], [-0.21, 1.18, 1.85], [2.28, -1.87, -0.11], [2.13, -2.79, 1.87], [0.88, 2.19, -2.86], [-2.4, 1.09, 0.26], [-1.46, 1.78, -2.2], [1.66, 1.9, -0.88], [-0.7, -1.65, 0.27], [-0.5, -1.6, -0.92], [0.21, -2.26, 1.26], [-2.57, -0.69, -0.98], [-3.7, -0.64, 0.41], [1.53, -2.35, 1.08]]}

Bonds of each atom but hydrogen, with their lengths:
C1: O3 1.44, C20 1.52, H26 1.09, H27 1.10
O3: C1 1.44, C23 1.35
C4: C8 1.39, C13 1.39, H21 1.09
C6: H10 1.08, C14 1.39, C22 1.39
Cl7: C17 1.80
C8: C4 1.39, C14 1.40, C20 1.50
C13: C4 1.39, H19 1.08, C22 1.39
C14: C6 1.39, C8 1.40, H16 1.08
C17: H5 1.09, Cl7 1.80, H15 1.09, C28 1.49
C20: C1 1.52, C8 1.50, H9 1.09, H12 1.10
C22: C6 1.39, H11 1.08, C13 1.39
C23: O3 1.35, O24 1.21, C25 1.48
O24: C23 1.21
C25: H2 1.09, C23 1.48, C28 1.34
C28: C17 1.49, H18 1.09, C25 1.34

Double bonds: C23=O24, C25=C28
Aromatic bonds: C4:C8, C4:C13, C6:C14, C6:C22, C8:C14, C13:C22

C25=C28 Z: C23 and C17 on the same side

SMILES: O=C(/C=C\CCl)OCCc1ccccc1

Atoms in the order of the SMILES: O24, C23, C25, C28, C17, Cl7, O3, C1, C20, C8, C14, C6, C22, C13, C4


{"atoms": ["C", "H", "C", "Br", "H", "F", "C", "F", "C", "H", "S", "H", "C", "C", "H", "H", "H", "C"],
 "positions": [[-1.96, -0.18, 0.7], [3.43, 0.11, 0.57], [-0.77, -0.42, 0.06], [1.42, -1.88, 1.14], [0.51, 0.39, 1.53], [2.61, 1.78, 1.27], [-3.09, -0.52, -0.08], [3.54, 1.63, -0.7], [-2.74, -1.02, -1.3], [-4.11, -0.39, 0.24], [-1.04, -1.08, -1.5], [-3.39, -1.35, -2.1], [0.59, -0.17, 0.6], [2.82, 0.94, 0.22], [-2.01, 0.23, 1.7], [1.69, -0.08, -1.25], [1.01, 1.46, -0.72], [1.5, 0.54, -0.38]]}

Bonds of each atom but hydrogen, with their lengths:
C1: C3 1.37, C7 1.41, H15 1.08
C3: C1 1.37, S11 1.72, C13 1.48
Br4: C13 1.98
F6: C14 1.36
C7: C1 1.41, C9 1.36, H10 1.08
F8: C14 1.36
C9: C7 1.36, S11 1.71, H12 1.08
S11: C3 1.72, C9 1.71
C13: C3 1.48, Br4 1.98, H5 1.09, C18 1.51
C14: H2 1.09, F6 1.36, F8 1.36, C18 1.50
C18: C13 1.51, C14 1.50, H16 1.09, H17 1.10

Aromatic bonds: C1:C3, C1:C7, C3:S11, C7:C9, C9:S11

C13 [C@H]: H5, Br4, C3 anticlockwise seen from C18

SMILES: FC(F)C[C@H](Br)c1cccs1

Atoms in the order of the SMILES: F8, C14, F6, C18, C13, Br4, C3, C1, C7, C9, S11


{"atoms": ["H", "C", "Si", "H", "H", "C", "H", "O", "F", "H", "H", "C", "H", "H", "H", "F", "N", "C", "H", "H", "C", "C", "C", "H", "H"],
 "positions": [[1.65, 0.21, -0.63], [0.74, 1.12, 1.07], [-0.57, -0.85, -0.71], [0.46, -3.11, -0.67], [-0.17, 1.46, 2.75], [0.08, -2.44, -1.44], [0.89, -2.25, -2.14], [-0.07, 0.72, 2.15], [2.87, 2.07, 0.65], [-1.64, 1.17, -1.69], [-0.7, -2.97, -1.98], [0.93, -0.07, 0.15], [-1.94, -0.27, -2.66], [-0.38, 0.54, -2.75], [1.41, -0.85, 0.75], [1.87, 2.6, 2.52], [-0.41, 3.15, -0.18], [-1.94, -1.22, 0.5], [-2.73, -1.78, 0.01], [-1.57, -1.81, 1.35], [0.11, 2.26, 0.36], [-1.19, 0.26, -2.08], [2.08, 1.59, 1.63], [2.59, 0.77, 2.14], [-2.36, -0.3, 0.91]]}

Bonds of each atom but hydrogen, with their lengths:
C2: O8 1.41, C12 1.52, C21 1.48, C23 1.53
Si3: C6 1.87, C12 1.90, C18 1.86, C22 1.87
C6: Si3 1.87, H4 1.09, H7 1.09, H11 1.09
O8: C2 1.41, H5 0.96
F9: C23 1.35
C12: H1 1.10, C2 1.52, Si3 1.90, H15 1.09
F16: C23 1.36
N17: C21 1.16
C18: Si3 1.86, H19 1.09, H20 1.10, H25 1.09
C21: C2 1.48, N17 1.16
C22: Si3 1.87, H10 1.09, H13 1.09, H14 1.09
C23: C2 1.53, F9 1.35, F16 1.36, H24 1.09

Triple bond: N17#C21

SMILES: C[Si](C)(C)C[C@](O)(C#N)C(F)F

Atoms in the order of the SMILES: C18, Si3, C22, C6, C12, C2, O8, C21, N17, C23, F9, F16